**Calculated conformers (isolated molecules, atoms numbered as in the SMILES, hydrogens last, from a machine-learned potential, ±0.4 kJ/mol)**

CC(C)(C)[C@@H]1CCC[C@@H](CC(=O)[C@@H]2O[C@@]2(F)/C=N\O)S1:

| conformer | shape | relative energy (kJ/mol) |
| --- | --- | --- |
| 1 | C1-C2-C5-C6 58°; C8-C9-C10-C11 -54°; C9-C10-C11-O12 108°; C10-C11-C13-O14 -2°; O14-C15-C17-N18 47°; C2 on C5 equatorial; C10 on C9 axial | 0.00 |
| 2 | C1-C2-C5-C6 61°; C8-C9-C10-C11 -158°; C9-C10-C11-O12 95°; C10-C11-C13-O14 179°; O14-C15-C17-N18 46°; C2 on C5 equatorial; C10 on C9 axial | 4.49 |
| 3 | C1-C2-C5-C6 -161°; C8-C9-C10-C11 -171°; C9-C10-C11-O12 59°; C10-C11-C13-O14 9°; O14-C15-C17-N18 146°; C2 on C5 axial; C10 on C9 equatorial | 7.12 |
| 4 | C1-C2-C5-C6 79°; C8-C9-C10-C11 -69°; C9-C10-C11-O12 101°; C10-C11-C13-O14 5°; O14-C15-C17-N18 146°; C2 on C5 axial; C10 on C9 equatorial | 8.16 |
| 5 | C1-C2-C5-C6 -164°; C8-C9-C10-C11 -73°; C9-C10-C11-O12 87°; C10-C11-C13-O14 165°; O14-C15-C17-N18 133°; C2 on C5 axial; C10 on C9 equatorial | 10.89 |

CC(C)(C)[C@@H]1CCC[C@@H](CC(=O)[C@H]2O[C@]2(F)/C=N/O)S1:

| conformer | shape | relative energy (kJ/mol) |
| --- | --- | --- |
| 1 | C1-C2-C5-C6 -180°; C8-C9-C10-C11 159°; C9-C10-C11-O12 -118°; C10-C11-C13-O14 2°; O14-C15-C17-N18 -92°; C2 on C5 equatorial; C10 on C9 axial | 0.00 |
| 2 | C1-C2-C5-C6 62°; C8-C9-C10-C11 -70°; C9-C10-C11-O12 -8°; C10-C11-C13-O14 -8°; O14-C15-C17-N18 -93°; C2 on C5 equatorial; C10 on C9 axial | 4.40 |
| 3 | C1-C2-C5-C6 -43°; C8-C9-C10-C11 -71°; C9-C10-C11-O12 -11°; C10-C11-C13-O14 -6°; O14-C15-C17-N18 -92°; C2 on C5 axial; C10 on C9 equatorial | 11.93 |
| 4 | C1-C2-C5-C6 -43°; C8-C9-C10-C11 -66°; C9-C10-C11-O12 -56°; C10-C11-C13-O14 -16°; O14-C15-C17-N18 -95°; C2 on C5 axial; C10 on C9 equatorial | 15.82 |
| 5 | C1-C2-C5-C6 61°; C8-C9-C10-C11 -52°; C9-C10-C11-O12 111°; C10-C11-C13-O14 -178°; O14-C15-C17-N18 -93°; C2 on C5 equatorial; C10 on C9 axial | 17.23 |